## Vibrations (calculated, isolated molecules, harmonic)

### COc1ccccc1OC(C)=O, C9H10O3

Frequencies (harmonic, cm-1): 57, 60, 85, 95, 105, 192, 240, 261, 322, 328, 352, 471, 517, 532, 560, 588, 603, 669, 738, 756, 786, 842, 865, 923, 951, 986, 1028, 1058, 1069, 1082, 1136, 1177, 1183, 1212, 1232, 1250, 1295, 1312, 1348, 1408, 1476, 1481, 1487, 1497, 1506, 1517, 1547, 1641, 1659, 1828, 3026, 3067, 3096, 3143, 3161, 3184, 3191, 3203, 3215, 3223
Zero-point energy: 460 kJ/mol
Entropy at 298.15 K (vibrations below 60 cm^-1 counted as 60): 446.4 J/(mol K)
Rotational constants (GHz): 1.414, 0.807, 0.572

### COc1ccccc1S(C)(=O)=O, C8H10O3S

Frequencies (harmonic, cm-1): 62, 85, 109, 154, 194, 209, 257, 265, 282, 317, 336, 363, 444, 506, 524, 536, 563, 589, 688, 736, 769, 787, 819, 870, 973, 980, 981, 1003, 1060, 1072, 1099, 1157, 1181, 1183, 1190, 1214, 1283, 1315, 1331, 1348, 1375, 1457, 1470, 1473, 1489, 1508, 1515, 1524, 1631, 1643, 3031, 3064, 3106, 3166, 3167, 3189, 3192, 3208, 3220, 3227
Zero-point energy: 452 kJ/mol
Entropy at 298.15 K (vibrations below 60 cm^-1 counted as 60): 440.6 J/(mol K)
Rotational constants (GHz): 1.188, 0.788, 0.531

### COc1ccccc1[N+](=O)[O-], C7H7NO3

Frequencies (harmonic, cm-1): 49, 89, 125, 186, 224, 276, 287, 376, 390, 453, 525, 573, 601, 675, 712, 758, 784, 806, 866, 869, 962, 996, 1062, 1076, 1122, 1171, 1182, 1182, 1216, 1292, 1322, 1337, 1397, 1476, 1492, 1509, 1516, 1535, 1588, 1634, 1663, 3030, 3103, 3170, 3195, 3214, 3226, 3231
Zero-point energy: 356 kJ/mol
Entropy at 298.15 K (vibrations below 60 cm^-1 counted as 60): 402.4 J/(mol K)
Rotational constants (GHz): 1.415, 1.202, 0.683

### CS(=O)(=O)c1ccccc1-c1ccccc1, C13H12O2S

Frequencies (harmonic, cm-1): 49, 56, 82, 87, 131, 198, 202, 238, 250, 277, 327, 337, 368, 410, 413, 468, 531, 538, 555, 566, 622, 627, 685, 714, 746, 764, 772, 789, 796, 864, 903, 940, 976, 977, 988, 993, 1010, 1012, 1014, 1026, 1056, 1064, 1099, 1101, 1151, 1174, 1180, 1187, 1204, 1274, 1288, 1315, 1328, 1352, 1358, 1368, 1456, 1463, 1466, 1482, 1503, 1538, 1609, 1625, 1639, 1652, 3060, 3164, 3176, 3182, 3184, 3186, 3196, 3197, 3208, 3208, 3220, 3225
Zero-point energy: 577 kJ/mol
Entropy at 298.15 K (vibrations below 60 cm^-1 counted as 60): 486.9 J/(mol K)
Rotational constants (GHz): 0.716, 0.443, 0.316

### CS(=O)(=O)c1ccccc1C(F)(F)F, C8H7F3O2S

Frequencies (harmonic, cm-1): 61, 84, 100, 147, 158, 185, 220, 244, 272, 306, 348, 355, 395, 443, 472, 504, 539, 552, 589, 607, 652, 710, 746, 783, 789, 802, 913, 977, 981, 994, 1019, 1057, 1066, 1119, 1144, 1186, 1192, 1202, 1213, 1294, 1321, 1339, 1354, 1390, 1459, 1467, 1477, 1516, 1624, 1643, 3067, 3166, 3197, 3201, 3211, 3222, 3232
Zero-point energy: 379 kJ/mol
Entropy at 298.15 K (vibrations below 60 cm^-1 counted as 60): 459.9 J/(mol K)
Rotational constants (GHz): 0.801, 0.661, 0.424

### CS(=O)(=O)c1ccccc1C(N)=O, C8H9NO3S

Frequencies (harmonic, cm-1): 62, 82, 101, 136, 160, 203, 226, 245, 282, 326, 356, 372, 426, 446, 466, 533, 547, 556, 572, 620, 688, 746, 763, 781, 791, 802, 907, 982, 987, 994, 1014, 1055, 1081, 1122, 1149, 1165, 1180, 1188, 1288, 1320, 1355, 1371, 1393, 1455, 1473, 1475, 1513, 1617, 1633, 1643, 1759, 3056, 3164, 3179, 3188, 3198, 3209, 3217, 3583, 3714
Zero-point energy: 436 kJ/mol
Entropy at 298.15 K (vibrations below 60 cm^-1 counted as 60): 453.6 J/(mol K)
Rotational constants (GHz): 0.933, 0.770, 0.501